Bond dissociation enthalpies (calculated, isolated molecules, 298.15 K, from a machine-learned potential, ±2 kJ/mol)

CON1CCC(C)CC1:

| bond | radicals formed | bond dissociation enthalpy (kJ/mol) |
| --- | --- | --- |
| C-O | [CH3] (methyl radical) + CC1CCN([O])CC1 | 226 |
| N-O | C[O] (methoxy radical) + CC1CC[N]CC1 | 233 |
| C-C | CON1CC[CH]CC1 + [CH3] (methyl radical) | 375 |
| C-H | CON1[CH]CC(C)CC1 + [H] (hydrogen atom) | 398 |
| C-H | [CH2]ON1CCC(C)CC1 + [H] (hydrogen atom) | 403 |
| C-H | CON1CC[C](C)CC1 + [H] (hydrogen atom) | 408 |
| C-H | CON1C[CH]C(C)CC1 + [H] (hydrogen atom) | 420 |
| C-H | [CH2]C1CCN(OC)CC1 + [H] (hydrogen atom) | 426 |

C=Cc1csc(O)n1:

| bond | radicals formed | bond dissociation enthalpy (kJ/mol) |
| --- | --- | --- |
| O-H | C=Cc1csc([O])n1 + [H] (hydrogen atom) | 333 |
| C-H | C=[C]c1csc(O)n1 + [H] (hydrogen atom) | 443 |
| C-H | [CH]=Cc1csc(O)n1 + [H] (hydrogen atom) | 471 |
| C-O | C=Cc1cs[c]n1 + [OH] (hydroxyl radical) | 474 |
| C-H | C=Cc1[c]sc(O)n1 + [H] (hydrogen atom) | 497 |
| C-C | [CH]=C (vinyl radical) + Oc1n[c]cs1 | 504 |